Enthalpies of isomers (computed, gas phase, 298.15 K, ±0.3 kcal/mol)

C9H16F2N2O2S

isomer	relative enthalpy (kcal/mol)
CS(=O)(=O)[C@H]1C[C@@H](NC(F)F)[C@H]2CC[C@H]2N1	0.4
CS(=O)(=O)[C@H]1C[C@H](NC(F)F)[C@@H]2CC[C@H]2N1	6.9
CS(=O)(=O)[C@H]1C[C@H](NC(F)F)[C@H]2CC[C@@H]2N1	6.3
CS(=O)(=O)[C@H]1C[C@H](NC(F)F)[C@@H]2CC[C@@H]2N1	0.0

C10H21NO

isomer	relative enthalpy (kcal/mol)
CCC[C@](C)(CO)[C@@H]1CCNC1	0.0
CCC[C@](C)(CO)[C@H]1CCNC1	0.7

C19H25N3O

isomer	relative enthalpy (kcal/mol)
c1cc2ccc(OC[C@H]3CN[C@H]4CCCCCC[C@H]34)cc2nn1	0.3
c1cc2ccc(OC[C@H]3CN[C@@H]4CCCCCC[C@H]34)cc2nn1	0.0
c1cc2ccc(OC[C@H]3CN[C@@H]4CCCCCC[C@@H]34)cc2nn1	1.5
c1cc2ccc(OC[C@H]3CN[C@H]4CCCCCC[C@@H]34)cc2nn1	2.4